Reaction enthalpies from bond strengths (calculated, isolated molecules, 298.15 K, bond dissociation enthalpies in kJ/mol, from a machine-learned potential, ±2 kJ/mol)

CP(C)c1ccc(CC(=O)O)s1 + chlorine, ClCl -> hydrogen chloride, Cl + CP(C)c1sc(CC(=O)O)cc1Cl
Broken: H-C in CP(C)c1ccc(CC(=O)O)s1 482.8, Cl-Cl in chlorine, ClCl 242.0
Formed: H-Cl in hydrogen chloride, Cl 431.1, C-Cl in CP(C)c1sc(CC(=O)O)cc1Cl 410.1
ΔH = 724.8 - 841.2 = -116.4 kJ/mol

CS(=O)(=O)c1ccc(Br)s1 + chlorine, ClCl -> hydrogen chloride, Cl + CS(=O)(=O)c1sc(Br)cc1Cl
Broken: H-C in CS(=O)(=O)c1ccc(Br)s1 490.0, Cl-Cl in chlorine, ClCl 242.0
Formed: H-Cl in hydrogen chloride, Cl 431.1, C-Cl in CS(=O)(=O)c1sc(Br)cc1Cl 407.4
ΔH = 732.0 - 838.5 = -106.5 kJ/mol

CS(=O)(=O)c1ccc(C#N)s1 + water, O -> CS(=O)(=O)c1ccc(O)s1 + hydrogen cyanide, C#N
Broken: C-C in CS(=O)(=O)c1ccc(C#N)s1 563.9, O-H in water, O 496.4
Formed: C-O in CS(=O)(=O)c1ccc(O)s1 466.3, C-H in hydrogen cyanide, C#N 528.3
ΔH = 1060.3 - 994.6 = 65.7 kJ/mol